Vibrations (computed, gas phase, harmonic)

CC(=O)Oc1ncccc1Br, C7H6BrNO2

Frequencies (harmonic, cm-1): 40, 60, 91, 100, 145, 203, 285, 294, 363, 453, 494, 535, 559, 602, 650, 696, 768, 807, 864, 935, 959, 997, 1030, 1050, 1070, 1090, 1147, 1232, 1246, 1276, 1303, 1409, 1462, 1479, 1481, 1486, 1614, 1620, 1832, 3068, 3144, 3186, 3191, 3208, 3221
Zero-point energy: 315.5 kJ/mol
Entropy at 298.15 K (vibrations below 60 cm^-1 counted as 60): 431.9 J/(mol K)
Rotational constants (GHz): 0.944, 0.831, 0.486

CC(=O)Oc1ncccc1C1CC1, C10H11NO2

Frequencies (harmonic, cm-1): 48, 53, 70, 89, 97, 132, 183, 233, 323, 339, 378, 485, 517, 526, 558, 587, 611, 668, 734, 787, 791, 816, 835, 868, 918, 938, 948, 965, 997, 1031, 1058, 1068, 1070, 1086, 1103, 1124, 1131, 1183, 1204, 1223, 1246, 1272, 1297, 1308, 1399, 1409, 1468, 1476, 1480, 1487, 1496, 1520, 1621, 1647, 1823, 3066, 3142, 3147, 3152, 3162, 3183, 3186, 3195, 3215, 3234, 3247
Zero-point energy: 506.3 kJ/mol
Entropy at 298.15 K (vibrations below 60 cm^-1 counted as 60): 459.0 J/(mol K)
Rotational constants (GHz): 1.061, 0.804, 0.515

CC(=O)c1ccccn1, C7H7NO

Frequencies (harmonic, cm-1): 56, 136, 150, 209, 362, 401, 423, 485, 596, 598, 628, 754, 762, 792, 926, 969, 988, 1012, 1022, 1046, 1062, 1107, 1127, 1163, 1274, 1313, 1326, 1401, 1465, 1472, 1474, 1503, 1618, 1634, 1757, 3060, 3132, 3172, 3178, 3195, 3213, 3223
Zero-point energy: 330.1 kJ/mol
Entropy at 298.15 K (vibrations below 60 cm^-1 counted as 60): 366.7 J/(mol K)
Rotational constants (GHz): 3.769, 1.278, 0.960

CC(=O)c1cccnc1-c1ccc(C#N)cc1, C14H10N2O

Frequencies (harmonic, cm-1): 42, 48, 57, 79, 100, 122, 149, 164, 211, 259, 281, 328, 351, 403, 411, 470, 519, 537, 537, 558, 584, 605, 622, 655, 672, 741, 767, 795, 816, 825, 860, 868, 973, 983, 992, 996, 1006, 1034, 1036, 1052, 1062, 1114, 1128, 1140, 1199, 1221, 1227, 1264, 1304, 1311, 1331, 1341, 1395, 1433, 1462, 1472, 1484, 1485, 1549, 1596, 1613, 1628, 1659, 1747, 2281, 3047, 3129, 3169, 3180, 3188, 3197, 3204, 3212, 3216, 3218
Zero-point energy: 536.6 kJ/mol
Entropy at 298.15 K (vibrations below 60 cm^-1 counted as 60): 507.6 J/(mol K)
Rotational constants (GHz): 0.977, 0.290, 0.239

CC(=O)c1cccnc1B(O)O, C7H8BNO3

Frequencies (harmonic, cm-1): 22, 77, 102, 188, 211, 240, 248, 326, 351, 419, 424, 451, 506, 572, 610, 628, 646, 674, 733, 792, 804, 820, 840, 975, 978, 1006, 1048, 1060, 1066, 1111, 1145, 1152, 1182, 1236, 1258, 1291, 1367, 1395, 1461, 1474, 1483, 1493, 1512, 1600, 1629, 1739, 3052, 3125, 3170, 3178, 3208, 3223, 3652, 3747
Zero-point energy: 398.9 kJ/mol
Entropy at 298.15 K (vibrations below 60 cm^-1 counted as 60): 423.8 J/(mol K)
Rotational constants (GHz): 1.121, 0.986, 0.529

CC(=O)c1cccnc1C(C)=O, C9H9NO2

Frequencies (harmonic, cm-1): 30, 82, 101, 110, 136, 158, 203, 232, 308, 346, 367, 418, 491, 555, 589, 602, 610, 632, 693, 785, 806, 823, 966, 972, 991, 1008, 1034, 1046, 1066, 1084, 1132, 1151, 1229, 1284, 1312, 1324, 1396, 1400, 1459, 1466, 1469, 1473, 1484, 1487, 1606, 1627, 1750, 1760, 3043, 3060, 3130, 3133, 3172, 3172, 3181, 3192, 3213
Zero-point energy: 426.8 kJ/mol
Entropy at 298.15 K (vibrations below 60 cm^-1 counted as 60): 441.8 J/(mol K)
Rotational constants (GHz): 1.152, 1.034, 0.603